## Computed reaction enthalpies from bond strengths (isolated molecules, 298.15 K, bond dissociation enthalpies in kcal/mol, ±0.5 kcal/mol)

O=C(O)C1CCNCC1 + chloromethane, CCl → methane, C + O=C(O)C1CCN(Cl)CC1
Broken: H-N in O=C(O)C1CCNCC1 95.2, C-Cl in chloromethane, CCl 83.6
Formed: H-C in methane, C 104.7, N-Cl in O=C(O)C1CCN(Cl)CC1 59.5
ΔH = 178.8 - 164.2 = 14.6 kcal/mol